## Computed tautomeric equilibria (gas phase, 298.15 K, ±0.5 kcal/mol)

tautomer A,tautomer B,ΔH (A to B) (kcal/mol),ΔG (A to B) (kcal/mol)
C=CCOCOCOC(=C)O,C=CCOCOCOC(C)=O,-23.9,-25.2
O=c1[nH]scc1C(F)(F)F,Oc1nscc1C(F)(F)F,-5.3,-4.6